Computed vibrations (isolated molecules, harmonic)

C#C/C=N/C(=O)Cc1ccc(C)cc1, C12H11NO

Harmonic vibrations (cm^-1): 17, 23, 27, 38, 70, 110, 128, 164, 247, 263, 325, 355, 378, 413, 416, 460, 516, 546, 628, 651, 660, 676, 701, 726, 795, 826, 855, 859, 898, 945, 967, 980, 986, 1008, 1029, 1042, 1065, 1121, 1141, 1204, 1221, 1244, 1260, 1307, 1326, 1350, 1394, 1418, 1445, 1477, 1497, 1502, 1554, 1624, 1664, 1669, 1768, 2168, 3040, 3074, 3085, 3107, 3129, 3139, 3170, 3170, 3185, 3187, 3460
Zero-point energy: 122.8 kcal/mol
Entropy at 298.15 K (vibrations below 60 cm^-1 counted as 60): 498.2 J/(mol K)
Rotational constants (GHz): 0.934, 0.466, 0.354

COCCO[C@H]1C[C@@]1(NCNN)B(O)O, C7H18BN3O4

Harmonic vibrations (cm^-1): 22, 35, 52, 69, 79, 84, 98, 139, 150, 161, 180, 221, 240, 266, 278, 300, 317, 368, 394, 418, 446, 474, 504, 562, 620, 657, 679, 702, 726, 767, 799, 816, 878, 892, 913, 939, 950, 993, 1021, 1039, 1051, 1064, 1079, 1091, 1098, 1132, 1146, 1167, 1177, 1185, 1192, 1205, 1234, 1240, 1261, 1270, 1280, 1304, 1346, 1370, 1387, 1407, 1416, 1448, 1466, 1482, 1485, 1497, 1499, 1502, 1507, 1513, 1522, 1526, 1673, 2990, 2992, 3002, 3005, 3035, 3053, 3062, 3078, 3096, 3135, 3151, 3231, 3448, 3505, 3542, 3577, 3778, 3783
Zero-point energy: 177.2 kcal/mol
Entropy at 298.15 K (vibrations below 60 cm^-1 counted as 60): 558.7 J/(mol K)
Rotational constants (GHz): 0.964, 0.299, 0.277

C=CCC(Cc1ccc(C#N)cc1)(OC)OC, C14H17NO2

Harmonic vibrations (cm^-1): 24, 44, 77, 90, 101, 107, 120, 143, 148, 168, 190, 206, 241, 259, 286, 317, 341, 382, 402, 411, 428, 441, 499, 540, 549, 558, 618, 656, 665, 720, 754, 784, 842, 854, 857, 868, 921, 940, 957, 978, 994, 1015, 1031, 1043, 1064, 1098, 1131, 1144, 1170, 1183, 1185, 1193, 1200, 1216, 1220, 1226, 1238, 1258, 1313, 1316, 1324, 1340, 1364, 1371, 1445, 1458, 1467, 1476, 1477, 1480, 1507, 1511, 1521, 1526, 1547, 1609, 1659, 1692, 2279, 3028, 3030, 3049, 3058, 3099, 3101, 3105, 3114, 3140, 3142, 3144, 3171, 3191, 3201, 3208, 3219, 3233
Zero-point energy: 177.3 kcal/mol
Entropy at 298.15 K (vibrations below 60 cm^-1 counted as 60): 554.9 J/(mol K)
Rotational constants (GHz): 0.873, 0.264, 0.235

CC(=O)Nc1c[nH]c2cc(CN)ccc12, C11H13N3O

Harmonic vibrations (cm^-1): 38, 44, 52, 71, 104, 117, 198, 214, 229, 239, 313, 314, 354, 370, 422, 437, 458, 483, 521, 575, 608, 614, 633, 668, 747, 770, 800, 811, 819, 832, 869, 888, 908, 951, 957, 969, 1021, 1057, 1096, 1098, 1104, 1150, 1165, 1182, 1252, 1270, 1292, 1332, 1358, 1365, 1383, 1394, 1407, 1432, 1479, 1494, 1498, 1501, 1541, 1562, 1619, 1633, 1666, 1675, 1745, 3049, 3056, 3096, 3136, 3154, 3160, 3168, 3178, 3308, 3489, 3572, 3658, 3701
Zero-point energy: 144.2 kcal/mol
Entropy at 298.15 K (vibrations below 60 cm^-1 counted as 60): 500.8 J/(mol K)
Rotational constants (GHz): 1.750, 0.277, 0.246